**Electron affinities of radicals, computed (gas phase, 298.15 K, ±1.9 kJ/mol)**

radical: anion | electron affinity (kJ/mol)
Cc1ccc(C[O])o1: Cc1ccc(C[O-])o1 | 201.6
Cc1ccc([NH])o1: Cc1ccc([NH-])o1 | 104.8
Cc1ccc([O])o1: Cc1ccc([O-])o1 | 154.2
Cc1ccc([S])o1: Cc1ccc([S-])o1 | 195.6
N#Cc1ccc(C[O])o1: N#Cc1ccc(C[O-])o1 | 256.9
N#Cc1ccc([S])o1: N#Cc1ccc([S-])o1 | 280.6